**Isomers, computed (gas phase, 298.15 K)**

**C4H7ClN2O2 (±0.018 eV)**

| isomer | ΔH relative to the lowest isomer listed (eV) |
| --- | --- |
| NC(=O)CN(C=O)CCl | 0.000 |
| O=CCNC(=O)NCCl | 0.327 |
| N=C(CC(N)=O)OCCl | 0.425 |
| CC(=O)N[C@H](CCl)N=O | 2.419 |
| O=[N+]([O-])N1CC[C@H](Cl)C1 | 3.868 |
| C/N=C(\CCl)C[N+](=O)[O-] | 4.006 |

**C9H17NO2 (±0.01 eV)**

| isomer | ΔH relative to the lowest isomer listed (eV) |
| --- | --- |
| COC(=O)C/C=N/CC(C)(C)C | 0.000 |
| COC(=O)C/C=N\CC(C)(C)C | 0.133 |

**C8H21N3O2S2Si (±0.011 eV)**

| isomer | ΔH relative to the lowest isomer listed (eV) |
| --- | --- |
| CN[C@H]1SCNC[C@H]1[Si](C)(C)CS(N)(=O)=O | 0.000 |
| CN[C@H]1SCNC[C@@H]1[Si](C)(C)CS(N)(=O)=O | 0.072 |

**C9H18N2O (±0.02 eV)**

| isomer | ΔH relative to the lowest isomer listed (eV) |
| --- | --- |
| CC(=O)N1CCC(N(C)C)CC1 | 0.000 |
| CC(C)CNC(=O)[C@H](N)C1CC1 | 0.153 |
| C1CO[C@H]2CNCNCC[C@@H]2C1 | 0.708 |
| C=C(C)CN(C)C(=O)CN(C)C | 0.766 |

**C9H14O2S2 (±0.01 eV)**

| isomer | ΔH relative to the lowest isomer listed (eV) |
| --- | --- |
| C=C[C@H](CC(C)=O)S/C=C/[S@@](C)=O | 0.000 |
| C=C[C@H](CC(C)=O)S/C=C/[S@](C)=O | 0.020 |
| C=C[C@H](CC(C)=O)S/C=C\[S@@](C)=O | 0.066 |
| C=C[C@H](CC(C)=O)S/C=C\[S@](C)=O | 0.102 |

**C7H14N2O3 (±0.01 eV)**

| isomer | ΔH relative to the lowest isomer listed (eV) |
| --- | --- |
| COC(=O)[C@H]1C[C@H](CO)[C@H]1NN | 0.000 |
| COC(=O)[C@H]1C[C@H](CO)[C@@H]1NN | 0.038 |
| COC(=O)[C@H]1C[C@@H](CO)[C@@H]1NN | 0.043 |
| COC(=O)[C@H]1C[C@@H](CO)[C@H]1NN | 0.056 |

**C13H15NO4 (±0.012 eV)**

| isomer | ΔH relative to the lowest isomer listed (eV) |
| --- | --- |
| COc1ccc(/C=N/OC(=O)CCC(C)=O)cc1 | 0.000 |
| COc1ccc(/C=N\OC(=O)CCC(C)=O)cc1 | 0.080 |

**C13H7N5OS (±0.04 eV)**

| isomer | ΔH relative to the lowest isomer listed (eV) |
| --- | --- |
| c1cnc2ccc(Oc3cnc4nnsc4n3)cc2c1 | 0.000 |
| C=Cc1c(C#Cc2cncnn2)cc2nnoc2c1S | 3.903 |